Tautomers, computed (isolated molecules, 298.15 K, machine-learned potential, ±0.5 kcal/mol)

tautomer A,tautomer B,ΔH (A to B) (kcal/mol),ΔG (A to B) (kcal/mol),B at equilibrium (%)
CC(=O)CNC(=O)CO,CC(O)=CNC(O)C=O,28.8,30.0,<1
CC(=O)CNC(=O)CO,CC(=O)CN=C(O)CO,13.7,15.2,<1
CC(=O)CNC(=O)CO,CC(=O)CNC(O)=CO,27.6,28.0,<1
CC(=O)CNC(=O)CO,C=C(O)CNC(=O)CO,11.4,13.0,<1
CC(=O)CNC(=O)COC(C)=O,CC(=O)OCC(=O)NC=C(C)O,7.5,9.2,<1
CC(=O)CNC(=O)COC(C)=O,C=C(O)CNC(O)=COC(C)=O,37.5,39.8,<1
CC(=O)CNC(=O)COC(C)=O,C=C(O)OC=C(O)NCC(C)=O,52.4,54.3,<1
CC(=O)CNC(=O)COC(C)=O,C=C(O)CNC(O)=COC(=C)O,63.7,65.8,<1
CC(=O)CNC(=O)COC(F)(F)F,CC(O)=CNC(O)=COC(F)(F)F,37.0,37.7,<1
CC(=O)CNC(=O)COC(F)(F)F,CC(=O)CN=C(O)COC(F)(F)F,15.9,17.6,<1
CC(=O)CNC(=O)COC(F)(F)F,CC(O)=CN=C(O)COC(F)(F)F,19.1,20.6,<1
CC(=O)CNC(=O)COC(F)(F)F,CC(O)=CNC(=O)COC(F)(F)F,7.5,9.1,<1
CC(=O)CNC(=O)CS,C=C(O)CN=C(O)CS,25.5,27.0,<1
CC(=O)CNC(=O)CS,CC(O)=CN=C(O)CS,17.2,18.7,<1
CC(=O)CNC(=O)CS,CC(=O)CN=C(O)CS,14.5,15.9,<1
CC(=O)CNC(=O)CS,C=C(O)CNC(O)C=S,40.5,42.8,<1
CC(=O)CNC(=O)C[N+](=O)[O-],C=C(O)CNC(O)=C=[N+]([O-])O,61.3,63.3,<1
CC(=O)CNC(=O)C[N+](=O)[O-],C=C(O)CN=C(O)C[N+](=O)[O-],25.5,26.8,<1
CC(=O)CNC(=O)C[N+](=O)[O-],CC(=O)CNC(O)=C=[N+]([O-])O,63.9,63.4,<1
CC(=O)CNC(=O)C[N+](=O)[O-],CC(O)=CN=C(O)C=[N+]([O-])O,20.7,22.3,<1
CC(=O)NCBr,C=C(O)NCBr,22.1,23.2,<1
CC(=O)NCBr,CC(O)=NCBr,12.4,13.2,<1